Enthalpies of homolysis (calculated, isolated molecules, 298.15 K, some bonds left out, from a machine-learned potential, ±0.5 kcal/mol)

C#CCC1CN1C=O

bond: radicals formed, enthalpy of homolysis (kcal/mol)
- C-H: [C]#CCC1CN1C=O + hydrogen atom ([H]), 133.5
- C-C: [C]#C + [CH2]C1CN1C=O, 122.7
- C-H: C#CC[C]1CN1C=O + hydrogen atom ([H]), 106.0
- C-H: C#CCC1[CH]N1C=O + hydrogen atom ([H]), 105.7
- C-H: C#CCC1CN1[C]=O + hydrogen atom ([H]), 94.2
- C-H: C#C[CH]C1CN1C=O + hydrogen atom ([H]), 87.9
- C-C: C#C[CH2] + O=CN1[CH]C1, 85.7
- C-N: C#CCC1C[N]1 + formyl radical ([CH]=O), 84.8

N#CCC=CCBr

- C-H: N#CC[C]=CCBr + hydrogen atom ([H]), 111.0
- C-H: N#CCC=[C]CBr + hydrogen atom ([H]), 108.1
- C-C: [C]#N + [CH2]C=CCBr, 104.3
- C-C: [CH]=CCC#N + [CH2]Br, 101.7
- C-C: [CH2]C#N + [CH]=CCBr, 94.3
- C-H: N#CCC=C[CH]Br + hydrogen atom ([H]), 85.4
- C-H: N#C[CH]C=CCBr + hydrogen atom ([H]), 81.0
- C-Br: [CH2]C=CCC#N + bromine atom ([Br]), 56.2

C#CCCC=C

- C-H: [C]#CCCC=C + hydrogen atom ([H]), 133.2
- C-C: [C]#C + [CH2]CC=C, 125.2
- C-H: [CH]=CCCC#C + hydrogen atom ([H]), 110.8
- C-H: C#CCC[C]=C + hydrogen atom ([H]), 107.9
- C-C: C#CC[CH2] + vinyl radical ([CH]=C), 101.1
- C-H: C#C[CH]CC=C + hydrogen atom ([H]), 89.2
- C-H: C#CC[CH]C=C + hydrogen atom ([H]), 86.2
- C-C: C#C[CH2] + allyl radical ([CH2]C=C), 63.9

C=CCC(=C)C1CO1

- C-H: [CH]=C(CC=C)C1CO1 + hydrogen atom ([H]), 112.7
- C-H: [CH]=CCC(=C)C1CO1 + hydrogen atom ([H]), 111.2
- C-H: C=[C]CC(=C)C1CO1 + hydrogen atom ([H]), 108.4
- C-C: C=[C]CC=C + [CH]1CO1, 105.6
- C-H: C=CCC(=C)C1[CH]O1 + hydrogen atom ([H]), 104.0
- C-H: C=CCC(=C)[C]1CO1 + hydrogen atom ([H]), 94.6
- C-C: vinyl radical ([CH]=C) + [CH2]C(=C)C1CO1, 86.7
- C-C: allyl radical ([CH2]C=C) + C=[C]C1CO1, 85.2
- C-H: C=C[CH]C(=C)C1CO1 + hydrogen atom ([H]), 77.3

Cc1nncs1

- C-H: Cc1nn[c]s1 + hydrogen atom ([H]), 113.4
- C-C: methyl radical ([CH3]) + [c]1nncs1, 107.5
- C-H: [CH2]c1nncs1 + hydrogen atom ([H]), 91.5

CN(C)C(O)C(O)C=O

- O-H: CN(C)C(O)C([O])C=O + hydrogen atom ([H]), 107.9
- O-H: CN(C)C([O])C(O)C=O + hydrogen atom ([H]), 107.8
- C-H: CN(C)[C](O)C(O)C=O + hydrogen atom ([H]), 94.7
- C-H: [CH2]N(C)C(O)C(O)C=O + hydrogen atom ([H]), 94.1
- C-O: CN(C)[CH]C(O)C=O + hydroxyl radical ([OH]), 93.1
- C-H: CN(C)C(O)C(O)[C]=O + hydrogen atom ([H]), 91.6
- C-O: CN(C)C(O)[CH]C=O + hydroxyl radical ([OH]), 89.1
- C-N: methyl radical ([CH3]) + C[N]C(O)C(O)C=O, 80.2
- C-C: CN(C)C(O)[CH]O + formyl radical ([CH]=O), 79.8
- C-N: C[N]C + O=CC(O)[CH]O, 79.8
- C-H: CN(C)C(O)[C](O)C=O + hydrogen atom ([H]), 78.9
- C-C: CN(C)[CH]O + O=C[CH]O, 67.1

CCOC1CC1CO

- C-H: CCOC1[CH]C1CO + hydrogen atom ([H]), 109.0
- C-H: CCOC1C[C]1CO + hydrogen atom ([H]), 106.7
- O-H: CCOC1CC1C[O] + hydrogen atom ([H]), 106.4
- C-H: CCO[C]1CC1CO + hydrogen atom ([H]), 103.2
- C-H: [CH2]COC1CC1CO + hydrogen atom ([H]), 102.7
- C-C: CCOC1[CH]C1 + [CH2]O, 97.0
- C-H: C[CH]OC1CC1CO + hydrogen atom ([H]), 96.0
- C-O: CC[O] + OCC1[CH]C1, 95.3
- C-H: CCOC1CC1[CH]O + hydrogen atom ([H]), 92.1
- C-O: [CH2]C1CC1OCC + hydroxyl radical ([OH]), 92.1
- C-C: methyl radical ([CH3]) + [CH2]OC1CC1CO, 89.2

OC1CN(O)CCO1

- O-H: [O]C1CN(O)CCO1 + hydrogen atom ([H]), 104.2
- C-O: hydroxyl radical ([OH]) + ON1C[CH]OCC1, 99.3
- C-H: OC1CN(O)[CH]CO1 + hydrogen atom ([H]), 96.8
- C-H: OC1CN(O)C[CH]O1 + hydrogen atom ([H]), 96.6
- C-H: OC1[CH]N(O)CCO1 + hydrogen atom ([H]), 96.2
- C-H: O[C]1CN(O)CCO1 + hydrogen atom ([H]), 95.2
- O-H: [O]N1CCOC(O)C1 + hydrogen atom ([H]), 74.3
- N-O: OC1C[N]CCO1 + hydroxyl radical ([OH]), 63.3